Geometry of C#C[C@@H](O)[C@H](C)C1(CNc2cc(Cl)cc(NN)c2)CNC1, C15H21ClN4O (calculated, gas phase, Å, at the energy minimum):

Rotational constants (GHz): 0.427, 0.138, 0.112

42
C#C[C@@H](O)[C@H](C)C1(CNc2cc(Cl)cc(NN)c2)CNC1 C15H21ClN4O
C 4.0071 -2.9666 2.2294
C 3.0193 -2.3857 1.8560
C 1.8389 -1.6719 1.3558
O 2.1819 -0.3167 1.0605
C 1.2194 -2.4379 0.1679
C 2.0743 -2.2725 -1.0831
C -0.2747 -2.1703 -0.0978
C -0.6534 -0.8653 -0.7763
N -0.4304 0.2866 0.0688
C -0.8558 1.5408 -0.3437
C -1.8025 1.7148 -1.3628
C -2.2067 3.0030 -1.6717
Cl -3.3811 3.2163 -2.9324
C -1.7154 4.1308 -1.0347
C -0.7619 3.9485 -0.0286
N -0.1748 5.0392 0.6167
N -0.8629 6.2677 0.6795
C -0.3449 2.6644 0.3112
C -0.8877 -3.4126 -0.8015
N -1.3203 -3.9210 0.5173
C -1.1713 -2.5693 1.1009
H 4.8712 -3.4772 2.5759
H 1.1086 -1.6000 2.1606
H 2.9818 -0.3200 0.5287
H 1.2580 -3.4876 0.4740
H 3.0995 -2.5914 -0.8926
H 2.0916 -1.2365 -1.4216
H 1.6854 -2.8775 -1.9005
H -1.7208 -0.9261 -0.9921
H -0.1428 -0.7804 -1.7467
H 0.4957 0.3096 0.4731
H -2.2179 0.8839 -1.9086
H -2.0533 5.1102 -1.3317
H 0.1981 4.8079 1.5221
H -1.8638 6.1087 0.7458
H -0.6867 6.7759 -0.1757
H 0.3870 2.5281 1.0987
H -0.2022 -4.0750 -1.3311
H -1.7086 -3.1359 -1.4690
H -2.2579 -4.2965 0.5426
H -2.0887 -1.9753 1.1184
H -0.7316 -2.5673 2.0979